**Dissociation curves, computed (isolated molecules, molecules kept rigid in the shapes that they have in contact, zero with the same shapes far apart, machine-learned potential, ±0.004 eV)**

COCC(C)=S and hydrogen sulfide (S), O···S

| distance (Å) | energy (eV) |
| --- | --- |
| 3.04 | -0.052 |
| 3.24 | -0.130 |
| 3.44 | -0.148 |
| 3.64 | -0.138 |
| 3.84 | -0.119 |
| 4.14 | -0.088 |
| 4.44 | -0.063 |
| 4.94 | -0.035 |
| 5.44 | -0.020 |
| 6.44 | -0.007 |
| 7.44 | -0.003 |
| 9.44 | -0.001 |

O[C@@H](Cl)CCl and uracil (O=c1cc[nH]c(=O)[nH]1), H···O

| distance (Å) | energy (eV) |
| --- | --- |
| 1.37 | -0.236 |
| 1.57 | -0.566 |
| 1.77 | -0.638 |
| 1.97 | -0.598 |
| 2.17 | -0.518 |
| 2.47 | -0.388 |
| 2.77 | -0.280 |
| 3.27 | -0.159 |
| 3.77 | -0.091 |
| 4.77 | -0.033 |
| 5.77 | -0.014 |
| 7.77 | -0.003 |